**Electron affinities of radicals, calculated (gas phase, 298.15 K, ±2 kJ/mol)**

radical: anion; electron affinity (kJ/mol)
COCC[C](CO)C(=O)O: COCC[C-](CO)C(=O)O; 186
COCCC(CO)C([O])=O: COCCC(CO)C(=O)[O-]; 383
C=CC1=NN=N[N]1: C=Cc1nnn[n-]1; 365